**Isomers of C9H16N2Si, computed (gas phase, 298.15 K, machine-learned potential, ±0.5 kcal/mol)**

| isomer | enthalpy above the lowest of these (kcal/mol) |
| --- | --- |
| C#CC[C@](N)(C#N)C[Si](C)(C)C | 67.4 |
| CN(C)C[SiH2]c1ccc(N)cc1 | 57.4 |
| C[Si](C)(C)c1cc(C2CC2)[nH]n1 | 51.2 |
| NC[C@H](C[SiH3])c1ccc(N)cc1 | 49.5 |
| CCc1cnc([Si](C)(C)C)cn1 | 26.9 |
| C[Si](C)(C)Nc1cccc(N)c1 | 0.0 |